**Computed bonds broken and formed (isolated molecules, 298.15 K, bond dissociation enthalpies in kJ/mol, machine-learned potential, ±2 kJ/mol)**

OC1CCCC1Cc1ccccc1 + N (ammonia) → NC1CCCC1Cc1ccccc1 + O (water): ΔH -8.4 kJ/mol
  broken: C-O in OC1CCCC1Cc1ccccc1 395.0, N-H in N (ammonia) 448.6
  formed: C-N in NC1CCCC1Cc1ccccc1 355.6, O-H in O (water) 496.4

OC1CCCC1c1ccccc1 + ClCl (chlorine) → Cl (hydrogen chloride) + OC1CCCC1c1ccccc1Cl: ΔH -118.7 kJ/mol
  broken: H-C in OC1CCCC1c1ccccc1 469.6, Cl-Cl in ClCl (chlorine) 242.0
  formed: H-Cl in Cl (hydrogen chloride) 431.1, C-Cl in OC1CCCC1c1ccccc1Cl 399.2

OCC1CCCC1CO + OO (hydrogen peroxide) → O (water) + OCC1CCCC1C(O)O: ΔH -304.0 kJ/mol
  broken: H-C in OCC1CCCC1CO 389.6, O-O in OO (hydrogen peroxide) 209.5
  formed: H-O in O (water) 496.4, C-O in OCC1CCCC1C(O)O 406.7